A relaxed molecule, calculated positions (Å). Atoms in the order of the SMILES, hydrogens last

25
C9H13NO2
C -1.293 -1.589 -3.328
C -0.950 -0.995 -1.986
O -1.052 -1.644 -0.961
C -0.475 0.409 -2.014
C -0.316 1.206 -0.944
C -0.586 0.884 0.458
C -0.866 2.012 1.423
C 0.446 1.309 1.489
N 0.684 0.447 2.595
C 1.401 -0.721 2.552
C 1.770 -1.227 1.182
O 1.690 -1.309 3.577
H -0.431 -1.530 -3.991
H -1.599 -2.623 -3.206
H -2.095 -1.015 -3.792
H -0.254 0.815 -2.993
H 0.049 2.213 -1.129
H -1.064 -0.060 0.661
H -0.877 3.020 1.033
H -1.579 1.806 2.208
H 1.303 1.848 1.102
H 0.524 0.800 3.525
H 2.299 -0.464 0.611
H 2.402 -2.100 1.304
H 0.874 -1.494 0.621

SMILES: CC(=O)/C=C\[C@@H]1C[C@H]1NC(C)=O